Calculated reaction energies (gas phase, 298.15 K, ±3 kJ/mol)

| reaction | ΔH (kJ/mol) |
| --- | --- |
| C1CSCCC2NC2C1 + ClCl ⇌ ClC1CCSCCC2NC12 + Cl | -129 |
| C1CSCSC1 + ClCl ⇌ ClC1CCSCS1 + Cl | -124 |
| C1Cc2[nH]nnc2CN1 + ClCl ⇌ ClC1NCCc2[nH]nnc21 + Cl | -144 |